Enthalpies of isomers of C5H11ClN2O, computed (isolated molecules, 298.15 K, ±0.19 kcal/mol)

isomer: enthalpy above the lowest of these (kcal/mol)
- NCN[C@@H]1[C@@H](Cl)[C@@H]1CO: 0.0
- NCN[C@@H]1[C@@H](Cl)[C@H]1CO: 2.0
- NCN[C@@H]1[C@H](Cl)[C@@H]1CO: 3.3
- NCN[C@@H]1[C@H](Cl)[C@H]1CO: 3.9